Geometry and vibrations (computed, gas phase, Å, at the energy minimum)

NC[C@@H](C(N)=O)c1ccccc1, C9H12N2O

24
NC[C@@H](C(N)=O)c1ccccc1 C9H12N2O
C -0.083 -1.286 -2.269
H -0.462 -1.110 -3.266
C 0.802 -2.332 -2.036
N 0.860 2.133 0.222
H -2.887 2.335 0.456
H -1.148 2.446 0.176
H 1.618 0.806 1.722
H 1.226 -1.921 1.299
C -0.380 0.229 1.231
H 1.116 -2.971 -2.850
C 0.693 1.311 1.423
H 1.953 -3.375 -0.553
C 0.865 -1.735 0.296
O -2.744 0.109 1.572
C -1.811 0.755 1.131
C -0.019 -0.677 0.072
C 1.274 -2.556 -0.747
N -1.960 1.959 0.530
C -0.491 -0.464 -1.223
H 1.546 2.857 0.388
H -0.386 -0.382 2.134
H 1.210 1.562 -0.538
H 0.395 1.967 2.242
H -1.188 0.340 -1.414

Vibrational wavenumbers, cm⁻¹: 31, 54, 94, 141, 194, 237, 265, 309, 328, 367, 410, 416, 475, 511, 577, 627, 668, 706, 715, 767, 795, 836, 852, 862, 906, 936, 965, 991, 1007, 1019, 1036, 1054, 1101, 1119, 1149, 1172, 1174, 1205, 1214, 1285, 1303, 1340, 1352, 1368, 1394, 1427, 1487, 1513, 1533, 1619, 1631, 1651, 1654, 1757, 3008, 3078, 3081, 3169, 3182, 3191, 3199, 3208, 3488, 3501, 3588, 3697
Zero-point energy: 532 kJ/mol
Entropy at 298.15 K (vibrations below 60 cm^-1 counted as 60): 434.4 J/(mol K)
Rotational constants (GHz): 1.532, 0.662, 0.610

CO[C@@H]1[C@@H](NCOc2cncnc2)COC[C@@H]1NCC1CSC1, C15H24N4O3S

47
CO[C@@H]1[C@@H](NCOc2cncnc2)COC[C@@H]1NCC1CSC1 C15H24N4O3S
C -2.970 -2.195 0.890
N -0.773 -2.013 -0.225
H 1.812 3.801 3.703
H -0.116 0.697 -0.410
H -1.968 -0.617 -1.973
H -3.599 -1.683 1.619
C 1.141 3.805 2.853
H -1.861 -0.410 0.527
H -3.108 -3.922 2.314
C 2.795 -0.486 -1.786
H 3.081 2.702 -0.470
N -0.068 4.328 3.017
H 0.880 2.917 -0.389
C -2.930 -3.688 1.268
O 2.829 2.790 1.582
H -1.856 4.731 2.074
C -1.652 -1.449 0.792
H 2.856 0.074 0.685
C 0.649 3.307 0.592
C -0.869 4.310 1.948
S -4.346 -4.037 0.158
H 2.416 -0.664 -2.797
C 0.533 -1.373 -0.277
H -1.577 0.181 -3.512
O 2.808 -1.697 -1.047
H -0.635 -2.997 -0.029
C 1.513 -2.276 -1.013
C -1.367 0.159 -2.446
C 0.493 -0.011 -0.980
C 1.922 0.540 -1.076
H -1.618 1.132 -2.013
H -3.143 -2.478 -1.284
H 0.932 -1.197 0.734
C 3.200 2.062 0.407
H -4.577 -1.672 -0.584
H -2.038 -4.212 0.925
H 4.260 1.877 0.569
C -3.778 -2.386 -0.406
H 1.880 1.448 -1.683
N -0.573 3.827 0.746
H 1.148 -2.456 -2.029
H 3.828 -0.146 -1.841
H 1.616 -3.230 -0.496
O 0.016 -0.110 -2.308
C 1.565 3.272 1.637
N 2.422 0.876 0.250
H -1.176 -1.431 1.784

Vibrational wavenumbers, cm⁻¹: 5, 22, 27, 39, 56, 59, 68, 94, 107, 109, 141, 160, 176, 188, 211, 213, 235, 256, 286, 306, 318, 349, 355, 384, 405, 427, 437, 485, 499, 507, 539, 562, 615, 619, 628, 641, 699, 711, 737, 739, 772, 793, 825, 846, 871, 876, 895, 902, 934, 955, 962, 963, 975, 987, 1002, 1023, 1029, 1040, 1044, 1051, 1082, 1104, 1119, 1127, 1139, 1142, 1160, 1164, 1176, 1180, 1184, 1193, 1201, 1205, 1207, 1223, 1236, 1239, 1249, 1265, 1286, 1303, 1311, 1325, 1335, 1342, 1344, 1362, 1367, 1372, 1381, 1392, 1401, 1406, 1430, 1435, 1463, 1471, 1476, 1482, 1495, 1496, 1499, 1506, 1509, 1513, 1521, 1527, 1529, 1606, 1625, 2946, 2951, 3008, 3025, 3028, 3031, 3040, 3054, 3059, 3061, 3071, 3080, 3095, 3096, 3105, 3106, 3131, 3140, 3145, 3180, 3198, 3208, 3506, 3564
Zero-point energy: 1047 kJ/mol
Entropy at 298.15 K (vibrations below 60 cm^-1 counted as 60): 659.6 J/(mol K)
Rotational constants (GHz): 0.308, 0.133, 0.107

CCOCOc1ccc([C@@H](O)c2ccccc2)s1, C14H16O3S

34
CCOCOc1ccc([C@@H](O)c2ccccc2)s1 C14H16O3S
H -5.001 0.529 3.310
H -1.166 2.234 1.636
C 1.792 -2.424 -3.983
C 0.087 0.475 1.709
H -0.064 0.100 -2.689
H -2.617 -1.129 2.346
H 1.690 -3.317 -4.584
C 0.328 1.997 0.002
C -1.107 0.506 3.725
C -3.126 -0.488 3.068
H 1.812 1.976 -2.177
S 1.331 -0.239 0.748
H -0.297 -1.927 -4.076
C -0.366 1.659 1.201
O -2.384 0.717 3.240
H 3.538 1.989 -0.532
H -0.677 1.488 3.922
H 3.906 -2.654 -3.705
O -0.273 -0.206 2.824
H -1.115 -0.115 4.622
C 2.155 1.126 -1.575
H -3.167 -1.019 4.025
C 3.035 -2.051 -3.489
C 2.055 -0.123 -2.423
C 1.263 1.078 -0.374
H 0.127 2.888 -0.576
H 4.134 -0.610 -2.326
C 0.675 -1.642 -3.698
H -4.447 0.404 1.636
C -4.506 -0.118 2.589
C 0.807 -0.500 -2.922
H -5.107 -1.016 2.454
C 3.169 -0.903 -2.711
O 3.518 1.316 -1.215

Vibrational wavenumbers, cm⁻¹: 15, 16, 28, 47, 53, 59, 102, 145, 155, 190, 220, 249, 260, 289, 303, 323, 332, 391, 409, 444, 469, 478, 547, 577, 608, 626, 636, 656, 680, 709, 738, 764, 784, 798, 824, 846, 862, 869, 877, 938, 992, 1006, 1016, 1018, 1048, 1054, 1059, 1063, 1106, 1119, 1160, 1172, 1190, 1192, 1196, 1204, 1209, 1229, 1239, 1254, 1308, 1316, 1335, 1344, 1357, 1384, 1403, 1413, 1432, 1445, 1484, 1494, 1508, 1511, 1533, 1534, 1543, 1601, 1634, 1655, 2992, 3009, 3045, 3052, 3069, 3114, 3133, 3138, 3168, 3181, 3192, 3200, 3205, 3224, 3245, 3838
Zero-point energy: 723 kJ/mol
Entropy at 298.15 K (vibrations below 60 cm^-1 counted as 60): 568.8 J/(mol K)
Rotational constants (GHz): 0.731, 0.182, 0.163

CC(C)(C)C[C@@H](C(=O)O)[C@@H]1CO1, C9H16O3

28
CC(C)(C)C[C@@H](C(=O)O)[C@@H]1CO1 C9H16O3
H -0.354 1.149 -1.255
H -0.578 2.741 1.034
H 0.888 -1.878 0.683
O 1.476 0.914 2.135
H 0.980 0.197 -3.097
H -1.207 -1.771 -0.753
O -2.430 2.021 0.301
H 1.807 -2.501 -0.678
C 1.480 -1.584 -0.186
H -1.173 -0.910 -2.293
C 1.524 -0.431 -2.390
H -2.787 2.811 2.245
C 0.670 -0.731 -1.159
H 1.169 1.221 -0.375
H 2.364 -1.051 0.166
C 0.273 0.616 -0.536
C -0.492 0.553 0.786
C -2.490 1.908 1.730
C 0.426 0.350 1.968
H -1.240 -0.238 0.781
H 0.539 -0.534 3.608
O -0.091 -0.505 2.876
H 1.800 -1.354 -2.901
H -0.287 -2.426 -2.100
C -1.214 1.861 1.023
C -0.574 -1.501 -1.598
H -2.919 0.983 2.094
H 2.440 0.089 -2.108

Vibrational wavenumbers, cm⁻¹: 33, 56, 62, 92, 131, 151, 205, 238, 269, 272, 297, 309, 344, 376, 396, 400, 415, 493, 538, 621, 649, 746, 767, 830, 870, 880, 934, 950, 953, 961, 970, 974, 1044, 1070, 1095, 1118, 1132, 1148, 1164, 1184, 1212, 1242, 1271, 1287, 1292, 1300, 1340, 1388, 1403, 1405, 1422, 1432, 1445, 1482, 1488, 1492, 1496, 1516, 1517, 1527, 1534, 1812, 3023, 3025, 3028, 3032, 3078, 3096, 3098, 3100, 3104, 3105, 3108, 3110, 3116, 3134, 3213, 3762
Zero-point energy: 637 kJ/mol
Entropy at 298.15 K (vibrations below 60 cm^-1 counted as 60): 478.7 J/(mol K)
Rotational constants (GHz): 1.187, 0.683, 0.530

C/C(=C\OC(F)(F)F)CF, C5H6F4O

16
C/C(=C\OC(F)(F)F)CF C5H6F4O
C 2.708 -0.071 -0.133
H -0.429 -2.054 0.389
O 1.455 -0.555 -0.045
H 0.757 1.399 -0.337
H -1.820 -1.392 1.258
F 2.929 0.547 -1.295
F -2.596 1.196 1.046
C 0.441 0.387 -0.133
F 3.543 -1.083 -0.027
H -1.946 -1.732 -0.460
C -0.828 0.021 0.015
H -2.595 0.792 -0.912
C -1.877 1.068 -0.139
H -1.447 2.041 -0.374
F 2.976 0.810 0.831
C -1.272 -1.374 0.318

Vibrational wavenumbers, cm⁻¹: 14, 56, 82, 117, 134, 199, 244, 324, 354, 424, 459, 488, 587, 626, 644, 708, 833, 863, 914, 988, 1039, 1060, 1078, 1178, 1211, 1249, 1272, 1300, 1325, 1400, 1416, 1439, 1493, 1500, 1516, 1757, 3046, 3055, 3110, 3113, 3157, 3217
Zero-point energy: 293 kJ/mol
Entropy at 298.15 K (vibrations below 60 cm^-1 counted as 60): 424.5 J/(mol K)
Rotational constants (GHz): 2.930, 0.579, 0.545

CS[C@H]1C=C[C@@H](CCl)C=C1, C8H11ClS

21
CS[C@H]1C=C[C@@H](CCl)C=C1 C8H11ClS
C -1.203 -0.170 1.019
H 1.624 1.084 1.159
H -0.307 2.010 -0.384
H -0.076 -1.229 2.436
C -1.489 0.192 -0.407
C -1.306 1.687 -0.664
H 0.931 -1.923 -1.748
C -0.236 -1.011 1.388
H 3.307 1.022 0.603
Cl -2.458 2.672 0.283
C 2.309 0.617 0.455
H -1.485 1.925 -1.710
H -0.825 -0.418 -2.428
H 0.749 -2.737 0.612
S 2.432 -1.152 0.755
H 1.992 0.815 -0.567
C 0.701 -1.661 0.424
C -0.627 -0.568 -1.373
C 0.342 -1.406 -1.002
H -2.540 -0.032 -0.622
H -1.834 0.285 1.772

Vibrational wavenumbers, cm⁻¹: 45, 92, 101, 144, 160, 190, 242, 269, 296, 365, 473, 511, 575, 581, 680, 738, 751, 778, 814, 826, 918, 937, 980, 986, 996, 1000, 1006, 1030, 1084, 1118, 1183, 1188, 1212, 1227, 1275, 1338, 1348, 1351, 1379, 1413, 1442, 1469, 1486, 1496, 1679, 1723, 3011, 3041, 3043, 3085, 3131, 3145, 3150, 3154, 3169, 3182, 3189
Zero-point energy: 450 kJ/mol
Entropy at 298.15 K (vibrations below 60 cm^-1 counted as 60): 428.0 J/(mol K)
Rotational constants (GHz): 1.897, 0.531, 0.500